## Calculated bonds broken and formed (gas phase, 298.15 K, bond dissociation enthalpies in kcal/mol, from a machine-learned potential, ±0.6 kcal/mol)

C[Si](C)(C)c1cccnc1CNc1ccc2n[nH]cc2c1 + chlorine (ClCl) -> C[Si](C)(C)c1c(Cl)ccnc1CNc1ccc2n[nH]cc2c1 + hydrogen chloride (Cl); broken C-H in C[Si](C)(C)c1cccnc1CNc1ccc2n[nH]cc2c1 109.9, Cl-Cl in chlorine (ClCl) 57.8; formed C-Cl in C[Si](C)(C)c1c(Cl)ccnc1CNc1ccc2n[nH]cc2c1 90.8, H-Cl in hydrogen chloride (Cl) 103.0; ΔH 167.7 - 193.8 = -26.1 kcal/mol

C[Si](C)(C)c1ccnnn1 + hydrogen chloride (Cl) -> C[Si](C)(C)c1cc(Cl)nnn1 + hydrogen ([H][H]); broken C-H in C[Si](C)(C)c1ccnnn1 106.1, Cl-H in hydrogen chloride (Cl) 103.0; formed C-Cl in C[Si](C)(C)c1cc(Cl)nnn1 90.6, H-H in hydrogen ([H][H]) 104.1; ΔH 209.1 - 194.7 = 14.4 kcal/mol